**Conformers (calculated, isolated molecules, atoms numbered as in the SMILES, hydrogens last, ±0.1 kcal/mol)**

O=[N+]([O-])c1ccc(C/C(=N\O)c2cccs2)cc1:

conformer: shape | energy above the lowest (kcal/mol)
- 1: O1-N2-C4-C5 -180°; C6-C7-C8-C9 133°; C7-C8-C9-N10 100°; C9-N10-O11-H23 177°; C8-C9-C12-C13 2° | 0.00
- 2: O1-N2-C4-C5 -178°; C6-C7-C8-C9 139°; C7-C8-C9-N10 100°; C9-N10-O11-H23 177°; C8-C9-C12-C13 3° | 0.03
- 3: O1-N2-C4-C5 -1°; C6-C7-C8-C9 54°; C7-C8-C9-N10 78°; C9-N10-O11-H23 -180°; C8-C9-C12-C13 0° | 0.61

C=Cc1c(C)cnn1/C=C/Br:

- 1: C1-C2-C3-C4 -29°; N7-N8-C9-C10 -3° | 0.00
- 2: C1-C2-C3-C4 -35°; N7-N8-C9-C10 151° | 1.19

C=Cc1c(C)cnn1/C=C\Br:

- 1: C1-C2-C3-C4 -19°; N7-N8-C9-C10 128° | 0.00
- 2: C1-C2-C3-C4 -31°; N7-N8-C9-C10 -29° | 0.89
- 3: C1-C2-C3-C4 -145°; N7-N8-C9-C10 -120° | 1.90